Computed tautomeric equilibria (gas phase, 298.15 K, ±1.7 kJ/mol)

tautomer A	tautomer B	ΔH (A to B) (kJ/mol)	ΔG (A to B) (kJ/mol)	B at equilibrium (%)
O=C(CO)C(O)C=C(O)O	O=CC(O)C(O)CC(=O)O	-85	-85	>99
O=C(O)C=C(O)C(O)CO	O=CC(O)C(O)CC(=O)O	-2	-6	90
OC=C(O)C(O)C=C(O)O	O=CC(O)C(O)CC(=O)O	-129	-130	>99
O=C(O)CC(O)C(O)=CO	O=CC(O)C(O)CC(=O)O	-25	-25	>99
O=C(CO)C(O)CCO	O=CC(O)C(O)CCO	12	14	<1
O=C(CCO)C(O)CO	O=CC(O)C(O)CCO	13	13	<1
OCC=C(O)C(O)CO	O=CC(O)C(O)CCO	-34	-32	>99
OC=C(O)C(O)CCO	O=CC(O)C(O)CCO	-34	-33	>99
OC=C(O)C(O)CCl	O=CC(O)C(O)CCl	-24	-23	>99
O=C(CCl)C(O)CO	O=CC(O)C(O)CCl	3	3	20
OCC(O)=C(O)CCl	O=CC(O)C(O)CCl	-34	-32	>99
OCC(O)C(O)=CCl	O=CC(O)C(O)CCl	-35	-36	>99